## Computed electron affinities of radicals (isolated molecules, 298.15 K, ±2 kJ/mol)

| radical | anion | electron affinity (kJ/mol) |
| --- | --- | --- |
| [NH]Cc1cccc(CCC(=O)O)c1 | [NH-]Cc1cccc(CCC(=O)O)c1 | 104.4 |
| CN(C)[CH]C(=O)OCC(C)(C)C | CN(C)[CH-]C(=O)OCC(C)(C)C | 115.8 |
| NCc1cccc(C[CH]C(=O)O)c1 | NCc1cccc(C[CH-]C(=O)O)c1 | 193.7 |
| [NH]c1ccc(-c2cc(=O)cco2)cc1 | [NH-]c1ccc(-c2cc(=O)cco2)cc1 | 241.2 |
| [CH2]C(=O)C(=O)CCCO | [CH2-]C(=O)C(=O)CCCO | 249.1 |
| CC(=O)C(=O)[CH]CCO | CC(=O)C(=O)[CH-]CCO | 261.2 |
| NCc1cccc(CCC([O])=O)c1 | NCc1cccc(CCC(=O)[O-])c1 | 350.8 |